# Reaction enthalpies from bond strengths, computed (gas phase, 298.15 K, bond dissociation enthalpies in kJ/mol, machine-learned potential, ±2 kJ/mol)

BCC(=O)OC + OO -> BCO + COC(=O)O
Broken: C-C in BCC(=O)OC 360.9, O-O in OO 209.5
Formed: C-O in BCO 346.9, C-O in COC(=O)O 468.3
ΔH = 570.4 - 815.2 = -244.8 kJ/mol

CSCC(C)(C)N + ClCl -> CSCCl + CC(C)(N)Cl
Broken: C-C in CSCC(C)(C)N 313.0, Cl-Cl in ClCl 242.0
Formed: C-Cl in CSCCl 318.0, C-Cl in CC(C)(N)Cl 349.1
ΔH = 555.0 - 667.1 = -112.1 kJ/mol

O=[N+]([O-])CCCCS + F -> O=[N+]([O-])CF + CCCS
Broken: C-C in O=[N+]([O-])CCCCS 380.9, F-H in F 570.3
Formed: C-F in O=[N+]([O-])CF 455.2, C-H in CCCS 424.3
ΔH = 951.2 - 879.5 = 71.7 kJ/mol